A distorted molecule: computed positions (pm) and forces (nN, ±0.014); atoms in the order of the SMILES, hydrogens last

C/C(=C/C(N)=O)c1ccncc1

Energy above the relaxed shape: 31 zJ

atom x y z Fx Fy Fz
C1 193.7 103.3 132.9 0.008 0.035 -0.021
C2 85.5 7.8 91.2 0.016 -0.005 0.005
C3 58.6 -101.8 163.6 -0.028 0.007 -0.030
C4 -42.7 -207.7 135.9 -0.020 0.183 -0.057
N5 -166.7 -167.2 97.7 -0.844 4.990 -1.316
O6 -14.9 -325.1 153.5 -0.046 -0.028 -0.015
C7 16.4 40.9 -35.8 0.033 0.000 0.033
C8 -46.4 164.0 -54.3 -0.021 0.022 -0.007
C9 -108.7 190.7 -175.7 0.006 0.022 0.032
N10 -111.1 105.5 -278.3 0.001 -0.033 0.004
C11 -49.5 -11.7 -260.4 -0.020 0.008 -0.052
C12 14.5 -48.4 -142.7 0.022 0.012 -0.016
H13 153.1 203.5 147.8 0.008 -0.025 0.001
H14 240.9 70.9 225.3 -0.003 0.009 0.002
H15 269.6 111.1 55.0 -0.004 -0.003 0.015
H16 119.2 -123.6 250.5 0.022 -0.002 0.022
H17 -231.3 -238.4 68.8 -0.083 0.055 -0.076
H18 -185.6 -62.9 67.4 0.951 -5.220 1.465
H19 -48.2 238.0 24.6 0.003 -0.008 -0.009
H20 -159.0 285.3 -191.2 -0.002 -0.010 -0.005
H21 -51.5 -79.7 -344.6 0.002 0.006 0.020
H22 62.5 -144.9 -134.3 0.001 -0.016 0.007